Reaction energies, calculated (gas phase, 298.15 K, ±2 kJ/mol):

reaction	type	ΔH (kJ/mol)
FC1C=CC=CC=C1 + Br → FC1C=CC=CC(Br)C1	addition of hydrogen bromide to the C=C bond	-39
FC1C=CC=CC=C1 + Br → FC1C=CCC(Br)C=C1	addition of hydrogen bromide to the C=C bond	-24
FC1C=CC=CC=C1 + [H][H] → FC1C=CC=CCC1	hydrogenation of the C=C bond	-96
FC1C=CC=CC=C1 + C=C → FC1C=CC2C=CC1CC2	Diels-Alder reaction with ethylene	-125
FC1C=CC=CC=C1 + O → OC1CC=CC=CC1F	addition of water to the C=C bond	-21
FC1C=CC=CC=C1 + O → OC1C=CC=CC(F)C1	addition of water to the C=C bond	-15
FC1C=CC=CC=C1 + [H][H] → FC1C=CCCC=C1	hydrogenation of the C=C bond	-73
FC1C=CC=CC=C1 + BrBr → FC1C=CC=CC(Br)C1Br	addition of bromine to the C=C bond	-87
NC1C=CC=CC=C1 + BrBr → NC1C=CC=CC(Br)C1Br	addition of bromine to the C=C bond	-94
NC1C=CC=CC=C1 + C=C → NC1C=CC2C=CC1CC2	Diels-Alder reaction with ethylene	-120
NC1C=CC=CC=C1 + Cl → NC1C=CC=CC(Cl)C1	addition of hydrogen chloride to the C=C bond	-34
NC1C=CC=CC=C1 + ClCl → NC1(Cl)C=CC=CC=C1 + Cl	chlorination of a saturated carbon	-142
NC1C=CC=CC=C1 + [H][H] → NC1C=CCCC=C1	hydrogenation of the C=C bond	-63
NC1C=CC=CC=C1 + Br → NC1C=CC=CCC1Br	addition of hydrogen bromide to the C=C bond	-45
NC1C=CC=CC=C1 + Br → NC1C=CC=CC(Br)C1	addition of hydrogen bromide to the C=C bond	-45
NC1C=CC=CC=C1 + O → NC1C=CC=CC(O)C1	addition of water to the C=C bond	-11
O=CC1C=CC=CC=C1 + CN → CN=CC1C=CC=CC=C1 + O	imine formation with methylamine	-16
O=CC1C=CC=CC=C1 + NO → ON=CC1C=CC=CC=C1 + O	oxime formation	-49
O=CC1C=CC=CC=C1 + C=C → O=CC1C=CC2C=CC1CC2	Diels-Alder reaction with ethylene	-120
O=CC1C=CC=CC=C1 + Cl → O=CC1C=CC=CC(Cl)C1	addition of hydrogen chloride to the C=C bond	-38
O=CC1C=CC=CC=C1 + [H][H] → OCC1C=CC=CC=C1	hydrogenation of the C=O bond	-72
O=CC1C=CC=CC=C1 + C → C=O + CC1C=CC=CC=C1	exchange of groups with methane	39
O=CC1C=CC=CC=C1 + ClCl → O=CC1(Cl)C=CC=CC=C1 + Cl	chlorination of a saturated carbon	-120
O=CC1C=CC=CC=C1 + OO → O=C(O)C1C=CC=CC=C1 + O	oxidation of the C(=O)-H group with hydrogen peroxide	-369
OC1C=CC=CC=C1 + ClCl → OC1(Cl)C=CC=CC=C1 + Cl	chlorination of a saturated carbon	-138
OC1C=CC=CC=C1 + C=C → OC1C=CC2C=CC1CC2	Diels-Alder reaction with ethylene	-126
OC1C=CC=CC=C1 → O=c1cccccc1 + [H][H]	loss of hydrogen from the alcohol	36
OC1C=CC=CC=C1 + [H][H] → OC1C=CCCC=C1	hydrogenation of the C=C bond	-70
OC1C=CC=CC=C1 + O → OC1C=CC=CCC1O	addition of water to the C=C bond	-24
OC1C=CC=CC=C1 + [H][H] → OC1C=CC=CCC1	hydrogenation of the C=C bond	-94
OC1C=CC=CC=C1 + Br → OC1C=CCC(Br)C=C1	addition of hydrogen bromide to the C=C bond	-19
OC1C=CC=CC=C1 + Br → OC1C=CC=CCC1Br	addition of hydrogen bromide to the C=C bond	-46
BrN1C=CC=CC1 + ClCl → ClC1C=CC=CN1Br + Cl	chlorination of a saturated carbon	-149
BrN1C=CC=CC1 + Br → BrC1CC=CCN1Br	addition of hydrogen bromide to the C=C bond	-52
BrN1C=CC=CC1 + C=C → BrN1CC2C=CC1CC2	Diels-Alder reaction with ethylene	-132
BrN1C=CC=CC1 + O → OC1C=CCN(Br)C1	addition of water to the C=C bond	-33
BrN1C=CC=CC1 + Cl → ClC1CC=CCN1Br	addition of hydrogen chloride to the C=C bond	-62
BrN1C=CC=CC1 + BrBr → BrC1C=CCN(Br)C1Br	addition of bromine to the C=C bond	-118
BrN1C=CC=CC1 + Br → BrC1C=CCN(Br)C1	addition of hydrogen bromide to the C=C bond	-57
BrN1C=CC=CC1 + [H][H] → BrN1CC=CCC1	hydrogenation of the C=C bond	-108
C#CCN1C=CC=CC1 + Cl → C#CCN1CC=CC(Cl)C1	addition of hydrogen chloride to the C=C bond	-38
C#CCN1C=CC=CC1 + O → C#CCN1CC=CC(O)C1	addition of water to the C=C bond	-22
C#CCN1C=CC=CC1 + BrBr → C#CCN1CC=CC(Br)C1Br	addition of bromine to the C=C bond	-120
C#CCN1C=CC=CC1 + Br → C#CCN1CC=CCC1Br	addition of hydrogen bromide to the C=C bond	-71
C#CCN1C=CC=CC1 + C=C → C#CCN1CC2C=CC1CC2	Diels-Alder reaction with ethylene	-114
C#CCN1C=CC=CC1 + [H][H] → C=CCN1C=CC=CC1	hydrogenation of the C#C bond to C=C	-173
C#CCN1C=CC=CC1 + O → C#CCN1CC=CCC1O	addition of water to the C=C bond	-34
C#CCN1C=CC=CC1 + ClCl → C#CC(Cl)N1C=CC=CC1 + Cl	chlorination of a saturated carbon	-127